# Electron affinities of radicals (computed, gas phase, 298.15 K, from a machine-learned potential, ±0.5 kcal/mol)

{"radical": "[CH2]C(=O)OOCC#CC", "anion": "[CH2-]C(=O)OOCC#CC", "electron_affinity_kcal_per_mol": 48.3}